Calculated enthalpies of isomers (gas phase, 298.15 K)

**C6H6F3NO2 (±0.9 kJ/mol)**

isomer                    relative enthalpy (kJ/mol)
CC(=O)/C=C\C=N/OC(F)(F)F  11.9
CC(=O)/C=C\C=N\OC(F)(F)F  5.6
CC(=O)/C=C/C=N\OC(F)(F)F  3.9
CC(=O)/C=C/C=N/OC(F)(F)F  0.0

**C10H13NO (±2 kJ/mol)**

isomer                  relative enthalpy (kJ/mol)
N[C@@H](C=O)CCc1ccccc1  13.9
CC(=N)OCc1ccc(C)cc1     0.0

**C8H12O3 (±0.9 kJ/mol)**

isomer                relative enthalpy (kJ/mol)
C=CC/C(O)=C\C(=O)CCO  36.8
C=CC/C(O)=C/C(=O)CCO  0.0

**C10H18O (±0.9 kJ/mol)**

isomer               relative enthalpy (kJ/mol)
CCC/C=C\C(=O)CC(C)C  8.9
CCC/C=C/C(=O)CC(C)C  0.0

**C7H9NO (±1.7 kJ/mol)**

isomer               relative enthalpy (kJ/mol)
C#C/C=C/OCC(=C)N     205.1
C=C(/C=C/C#N)COC     83.0
C=COCC(=C)CC#N       81.0
C=C(/C=C/CC#N)OC     62.4
C=C(/C=C/CC#N)CO     46.0
C=CC(=C)/C=C/C(N)=O  0.0

**C5H6ClFO (±0.8 kJ/mol)**

isomer                relative enthalpy (kJ/mol)
O=C[C@@H](/C=C/Cl)CF  4.1
O=C[C@@H](/C=C\Cl)CF  0.0

**C7H8FN3O (±2 kJ/mol)**

isomer                 relative enthalpy (kJ/mol)
NN/C(=N\O)c1ccc(F)cc1  318.0
CCC(=O)Nc1cnncc1F      168.6
NNC(=O)Nc1ccc(F)cc1    107.6
CC(=O)Nc1nccc(CF)n1    39.2
NCc1cc(F)nc(C(N)=O)c1  13.7
CC(=O)Nc1ccc(F)nc1N    0.0

**C5H12BNO3 (±0.8 kJ/mol)**

isomer                      relative enthalpy (kJ/mol)
C[C@@H]1CCN[C@@H](B(O)O)O1  20.5
C[C@@H]1CCN[C@H](B(O)O)O1   0.0